Enthalpies of isomers of C16H17N5O2, computed (isolated molecules, 298.15 K, from a machine-learned potential, ±0.014 eV)

isomer,ΔH relative to the lowest isomer listed (eV)
C(=N\[C@@H]1Oc2cnnnc2O1)/c1cccc(NC2CCCC2)c1,0.000
C(=N/[C@@H]1Oc2cnnnc2O1)/c1cccc(NC2CCCC2)c1,0.194